# Bond strengths, computed (gas phase, 298.15 K, ±0.5 kcal/mol)

## CCNC(=O)C(CN)SC

| bond | radicals formed | bond dissociation enthalpy (kcal/mol) |
| --- | --- | --- |
| C-S | CCNC(=O)[CH]CN + C[S] | 69.2 |
| C-C | CCNC(=O)[CH]SC + [CH2]N | 72.9 |
| C-S | CCNC(=O)C([S])CN + [CH3] | 74.5 |
| C-C | [CH3] + [CH2]NC(=O)C(CN)SC | 82.8 |
| C-C | CCN[C]=O + CS[CH]CN | 82.8 |
| C-N | [CH2]C(SC)C(=O)NCC + [NH2] | 86.9 |
| C-H | CCNC(=O)[C](CN)SC + [H] | 87.3 |
| C-H | CCNC(=O)C([CH]N)SC + [H] | 92.3 |
| C-H | C[CH]NC(=O)C(CN)SC + [H] | 93.3 |
| C-H | [CH2]SC(CN)C(=O)NCC + [H] | 94.7 |
| C-N | [CH2]C + CSC(CN)C([NH])=O | 97.4 |
| C-N | CC[NH] + CSC([C]=O)CN | 99.1 |
| N-H | CCNC(=O)C(C[NH])SC + [H] | 101.8 |
| C-H | [CH2]CNC(=O)C(CN)SC + [H] | 102.4 |
| N-H | CC[N]C(=O)C(CN)SC + [H] | 108.8 |

## CC#CCC(O)=NC

| bond | radicals formed | bond dissociation enthalpy (kcal/mol) |
| --- | --- | --- |
| C-N | CC#CCC(=[N])O + [CH3] | 80.7 |
| C-C | [CH2]C#CC + CN=[C]O | 81.6 |
| C-H | CC#C[CH]C(O)=NC + [H] | 81.6 |
| C-H | [CH2]N=C(O)CC#CC + [H] | 89.3 |
| C-H | [CH2]C#CCC(O)=NC + [H] | 91.6 |
| O-H | CC#CCC([O])=NC + [H] | 93.8 |
| C-O | CC#CC[C]=NC + [OH] | 106.0 |
| C-C | [C]#CC + [CH2]C(O)=NC | 115.3 |
| C-C | [CH3] + [C]#CCC(O)=NC | 126.2 |

## O=CCOC(=O)C(O)[N+](=O)[O-]

| bond | radicals formed | bond dissociation enthalpy (kcal/mol) |
| --- | --- | --- |
| C-N | O=CCOC(=O)[CH]O + O=[N+][O-] | 43.1 |
| C-C | O=[C]OCC=O + O=[N+]([O-])[CH]O | 77.5 |
| C-C | [CH]=O + [CH2]OC(=O)C(O)[N+](=O)[O-] | 81.5 |
| C-O | [CH2]C=O + [O]C(=O)C(O)[N+](=O)[O-] | 84.5 |
| C-H | O=[C]COC(=O)C(O)[N+](=O)[O-] + [H] | 90.2 |
| C-H | O=CCOC(=O)[C](O)[N+](=O)[O-] + [H] | 90.9 |
| C-H | O=C[CH]OC(=O)C(O)[N+](=O)[O-] + [H] | 92.2 |
| C-O | O=CCOC(=O)[CH][N+](=O)[O-] + [OH] | 96.7 |
| C-O | [O]CC=O + O=[C]C(O)[N+](=O)[O-] | 101.7 |
| O-H | [O]C(C(=O)OCC=O)[N+](=O)[O-] + [H] | 111.4 |

## FC(F)CC=CS

| bond | radicals formed | bond dissociation enthalpy (kcal/mol) |
| --- | --- | --- |
| C-C | F[CH]F + [CH2]C=CS | 78.6 |
| S-H | FC(F)CC=C[S] + [H] | 80.5 |
| C-H | FC(F)[CH]C=CS + [H] | 86.3 |
| C-S | [CH]=CCC(F)F + [SH] | 86.9 |
| C-H | F[C](F)CC=CS + [H] | 102.2 |
| C-C | [CH2]C(F)F + [CH]=CS | 103.4 |
| C-H | FC(F)CC=[C]S + [H] | 105.2 |
| C-H | FC(F)C[C]=CS + [H] | 109.1 |
| C-F | [F] + F[CH]CC=CS | 121.9 |

## COC(=O)C(CO)CO

| bond | radicals formed | bond dissociation enthalpy (kcal/mol) |
| --- | --- | --- |
| C-C | COC(=O)[CH]CO + [CH2]O | 84.0 |
| C-O | [CH3] + [O]C(=O)C(CO)CO | 90.5 |
| C-H | COC(=O)C([CH]O)CO + [H] | 94.0 |
| C-C | CO[C]=O + OC[CH]CO | 96.7 |
| C-O | [CH2]C(CO)C(=O)OC + [OH] | 96.8 |
| C-H | COC(=O)[C](CO)CO + [H] | 97.3 |
| C-H | [CH2]OC(=O)C(CO)CO + [H] | 100.0 |
| C-O | C[O] + O=[C]C(CO)CO | 102.4 |
| O-H | COC(=O)C(C[O])CO + [H] | 107.9 |

## CSC1C(=O)OCC1CO

| bond | radicals formed | bond dissociation enthalpy (kcal/mol) |
| --- | --- | --- |
| C-S | C[S] + O=C1[CH]C(CO)CO1 | 68.6 |
| C-S | [CH3] + O=C1OCC(CO)C1[S] | 76.2 |
| C-H | CS[C]1C(=O)OCC1CO + [H] | 85.1 |
| C-C | CSC1[CH]COC1=O + [CH2]O | 85.6 |
| C-O | [CH2]C1COC(=O)C1SC + [OH] | 95.0 |
| C-H | [CH2]SC1C(=O)OCC1CO + [H] | 95.3 |
| C-H | CSC1C(=O)OCC1[CH]O + [H] | 95.4 |
| C-H | CSC1[C](CO)COC1=O + [H] | 96.7 |
| C-H | CSC1C(=O)O[CH]C1CO + [H] | 98.3 |
| O-H | CSC1C(=O)OCC1C[O] + [H] | 105.7 |